**Calculated interaction energies (isolated molecules, molecules kept rigid in the shapes that they have in contact, zero with the same shapes far apart, from a machine-learned potential, ±0.4 kJ/mol)**

C=CNC(N)=O and c1ccsc1 (thiophene), H···S:

| distance (Å) | energy (kJ/mol) |
| --- | --- |
| 2.33 | -14.6 |
| 2.53 | -23.9 |
| 2.73 | -26.1 |
| 2.93 | -24.9 |
| 3.13 | -22.2 |
| 3.43 | -17.7 |
| 3.73 | -13.7 |
| 4.23 | -8.9 |
| 4.73 | -5.8 |
| 5.73 | -2.7 |
| 6.73 | -1.4 |
| 8.73 | -0.5 |

C=CC(=C)O and Clc1ccccc1 (chlorobenzene), H···C:

| distance (Å) | energy (kJ/mol) |
| --- | --- |
| 2.06 | -8.2 |
| 2.26 | -15.9 |
| 2.46 | -17.7 |
| 2.66 | -16.7 |
| 2.86 | -14.7 |
| 3.16 | -11.3 |
| 3.46 | -8.5 |
| 3.96 | -5.2 |
| 4.46 | -3.2 |
| 5.46 | -1.3 |
| 6.46 | -0.6 |
| 8.46 | -0.2 |

CCl (chloromethane) and N#Cc1ccccc1 (benzonitrile), Cl···H:

| distance (Å) | energy (kJ/mol) |
| --- | --- |
| 2.42 | -9.0 |
| 2.62 | -15.1 |
| 2.82 | -16.5 |
| 3.02 | -15.7 |
| 3.22 | -14.0 |
| 3.52 | -11.1 |
| 3.82 | -8.5 |
| 4.32 | -5.4 |
| 4.82 | -3.5 |
| 5.82 | -1.6 |
| 6.82 | -0.8 |
| 8.82 | -0.3 |

PCBr and CNC(C)=O (N-methylacetamide), P···O:

| distance (Å) | energy (kJ/mol) |
| --- | --- |
| 2.93 | -15.9 |
| 3.13 | -23.0 |
| 3.33 | -24.7 |
| 3.53 | -23.6 |
| 3.73 | -21.2 |
| 4.03 | -17.1 |
| 4.33 | -13.4 |
| 4.83 | -8.8 |
| 5.33 | -5.8 |
| 6.33 | -2.7 |
| 7.33 | -1.5 |
| 9.33 | -0.6 |